Computed geometry (isolated molecules, Å, at the energy minimum):

**OB(O)/C=N\CF, C2H5BFNO2**

12
OB(O)/C=N\CF
O 0.3434 2.0598 -1.6065
B 0.0313 0.8645 -1.0351
O -0.6319 -0.0595 -1.7581
C 0.5609 0.7810 0.4704
N 0.5031 -0.0736 1.4181
C -0.1153 -1.3307 1.4294
F -0.8026 -1.7442 0.2618
H 0.0299 2.1098 -2.5124
H -0.8155 -0.8525 -1.2460
H 1.1122 1.6800 0.7498
H 0.6436 -2.0895 1.6058
H -0.8590 -1.3450 2.2226

Rotational constants (GHz): 4.861, 1.819, 1.336

**CP(C)[C@@]1(NC(=O)Cn2ncnc2C(=O)O)CCCNC1, C12H20N5O3P**

41
CP(C)[C@@]1(NC(=O)Cn2ncnc2C(=O)O)CCCNC1
C 2.6914 -0.5166 -0.3421
P 2.1053 0.9947 0.5181
C 3.2202 2.2148 -0.3058
C 0.4823 1.3108 -0.4083
N -0.2620 0.0643 -0.5913
C -0.5740 -0.7943 0.3961
O -0.1586 -0.7251 1.5372
C -1.4908 -1.9351 -0.0619
N -1.8089 -2.7899 1.0513
N -3.0043 -2.7077 1.6685
C -2.8509 -3.5036 2.7154
N -1.6280 -4.0761 2.8154
C -0.9998 -3.5911 1.7569
C 0.4006 -3.9199 1.4085
O 0.9415 -3.5556 0.3988
O 0.9987 -4.6813 2.3234
C -0.3483 2.3213 0.3975
C -1.6558 2.6649 -0.3141
C -1.4093 3.0711 -1.7594
N -0.6527 2.0178 -2.4383
C 0.6650 1.8650 -1.8229
H 2.6104 -0.4470 -1.4281
H 3.7418 -0.6521 -0.0826
H 2.1459 -1.3917 0.0051
H 2.8889 3.2338 -0.1050
H 3.3280 2.0739 -1.3813
H 4.2008 2.0974 0.1562
H -0.7933 0.0346 -1.4513
H -0.9855 -2.5125 -0.8321
H -2.4336 -1.5477 -0.4411
H -3.6468 -3.6708 3.4184
H 0.3565 -4.8472 3.0321
H -0.5345 1.9180 1.3925
H 0.2541 3.2270 0.5229
H -2.1673 3.4707 0.2131
H -2.3198 1.7986 -0.2981
H -2.3533 3.2165 -2.2829
H -0.8623 4.0258 -1.7773
H -0.5462 2.2435 -3.4178
H 1.2610 1.1790 -2.4266
H 1.1936 2.8220 -1.7592

Rotational constants (GHz): 0.498, 0.184, 0.151